## Isomers, computed (gas phase, 298.15 K)

### C4H7BO4 (±0.8 kJ/mol)

{"isomer": "CC(=O)/C=C(\\O)B(O)O", "relative_enthalpy_kj_per_mol": 0.0}
{"isomer": "CC(=O)/C=C(/O)B(O)O", "relative_enthalpy_kj_per_mol": 7.8}

### C7H13NO3 (±0.9 kJ/mol)

{"isomer": "CC(=O)N[C@H]1CO[C@@H](CO)C1", "relative_enthalpy_kj_per_mol": 0.0}
{"isomer": "CC(=O)N[C@H]1CO[C@H](CO)C1", "relative_enthalpy_kj_per_mol": 10.0}

### C12H10N2O2 (±3 kJ/mol)

{"isomer": "NC(=O)c1ccc2cccc(C(N)=O)c2c1", "relative_enthalpy_kj_per_mol": 0.0}
{"isomer": "Nc1ccc(-c2cccnc2C(=O)O)cc1", "relative_enthalpy_kj_per_mol": 88.6}
{"isomer": "O=[N+]([O-])c1ccc(Cc2ccccc2)nc1", "relative_enthalpy_kj_per_mol": 413.5}
{"isomer": "O=[N+]([O-])c1ccncc1Cc1ccccc1", "relative_enthalpy_kj_per_mol": 429.3}
{"isomer": "N#CC[C@@H]1[C@H]2[C@H](c3ccc([N+](=O)[O-])cc3)[C@@H]12", "relative_enthalpy_kj_per_mol": 627.6}